# Calculated enthalpies of homolysis of NC(=O)CC=CF (isolated molecules, 298.15 K, from a machine-learned potential, ±1.8 kJ/mol)

bond: radicals formed; enthalpy of homolysis (kJ/mol)
- C-C: N[C]=O + [CH2]C=CF; 303
- C-H: NC(=O)[CH]C=CF + [H] (hydrogen atom); 342
- C-N: [NH2] (amino radical) + O=[C]CC=CF; 414
- C-C: [CH2]C(N)=O + [CH]=CF; 423
- C-H: NC(=O)C[C]=CF + [H] (hydrogen atom); 468
- N-H: [NH]C(=O)CC=CF + [H] (hydrogen atom); 469
- C-H: NC(=O)CC=[C]F + [H] (hydrogen atom); 476
- C-F: [CH]=CCC(N)=O + [F] (fluorine atom); 521